Bonds broken and formed (computed, isolated molecules, 298.15 K, bond dissociation enthalpies in kJ/mol, ±2 kJ/mol):

CC(C)CC(CC=O)S(C)=O + O -> CC(C)CC(CC(=O)O)S(C)=O + [H][H]
Broken: C-H in CC(C)CC(CC=O)S(C)=O 375.2, O-H in O 496.4
Formed: C-O in CC(C)CC(CC(=O)O)S(C)=O 459.5, H-H in [H][H] 435.4
ΔH = 871.6 - 894.9 = -23.3 kJ/mol

CC(C)CC(N)CC=O + BrBr -> NC(CBr)CC=O + CC(C)Br
Broken: C-C in CC(C)CC(N)CC=O 364.5, Br-Br in BrBr 192.5
Formed: C-Br in NC(CBr)CC=O 299.9, C-Br in CC(C)Br 297.8
ΔH = 557.0 - 597.7 = -40.7 kJ/mol

CC(CC=O)B(O)O + BrBr -> O=CCC(Br)B(O)O + CBr
Broken: C-C in CC(CC=O)B(O)O 348.3, Br-Br in BrBr 192.5
Formed: C-Br in O=CCC(Br)B(O)O 270.5, C-Br in CBr 293.5
ΔH = 540.8 - 564.0 = -23.2 kJ/mol

CC(CC=O)C(C)(C)C + OO -> CC(C(O)C=O)C(C)(C)C + O
Broken: C-H in CC(CC=O)C(C)(C)C 374.5, O-O in OO 209.5
Formed: C-O in CC(C(O)C=O)C(C)(C)C 359.4, H-O in O 496.4
ΔH = 584.0 - 855.8 = -271.8 kJ/mol

CC(CC=O)C1CCC1 + BrBr -> O=CCBr + CC(Br)C1CCC1
Broken: C-C in CC(CC=O)C1CCC1 341.2, Br-Br in BrBr 192.5
Formed: C-Br in O=CCBr 256.4, C-Br in CC(Br)C1CCC1 301.1
ΔH = 533.7 - 557.5 = -23.8 kJ/mol

CC(CC=O)C1CO1 + ClCl -> CC(Cl)CC=O + ClC1CO1
Broken: C-C in CC(CC=O)C1CO1 398.7, Cl-Cl in ClCl 242.0
Formed: C-Cl in CC(Cl)CC=O 353.6, C-Cl in ClC1CO1 373.3
ΔH = 640.7 - 726.9 = -86.2 kJ/mol